# Computed isomers (gas phase, 298.15 K, machine-learned potential, ±0.3 kcal/mol)

## C14H25ClN2O

{"isomer": "O=C(N[C@H]1CCCCNCC1)[C@H]1CCCC[C@@H]1Cl", "delta_h_relative_to_the_lowest_isomer_listed_kcal_per_mol": 0.0}
{"isomer": "O=C(N[C@H]1CCCCNCC1)[C@@H]1CCCC[C@H]1Cl", "delta_h_relative_to_the_lowest_isomer_listed_kcal_per_mol": 0.7}
{"isomer": "O=C(N[C@H]1CCCCNCC1)[C@H]1CCCC[C@H]1Cl", "delta_h_relative_to_the_lowest_isomer_listed_kcal_per_mol": 0.8}
{"isomer": "O=C(N[C@H]1CCCCNCC1)[C@@H]1CCCC[C@@H]1Cl", "delta_h_relative_to_the_lowest_isomer_listed_kcal_per_mol": 2.3}

## C10H16N4OS

{"isomer": "C1CO[C@H]2C[C@@H](NCc3nnns3)C[C@H]2C1", "delta_h_relative_to_the_lowest_isomer_listed_kcal_per_mol": 0.0}
{"isomer": "C1CO[C@H]2C[C@H](NCc3nnns3)C[C@H]2C1", "delta_h_relative_to_the_lowest_isomer_listed_kcal_per_mol": 1.3}
{"isomer": "C1CO[C@H]2C[C@H](NCc3nnns3)C[C@@H]2C1", "delta_h_relative_to_the_lowest_isomer_listed_kcal_per_mol": 3.1}
{"isomer": "C1CO[C@H]2C[C@@H](NCc3nnns3)C[C@@H]2C1", "delta_h_relative_to_the_lowest_isomer_listed_kcal_per_mol": 3.2}

## C14H16F2O

{"isomer": "COc1ccc([C@H]2C=CCC[C@@H]2C(F)F)cc1", "delta_h_relative_to_the_lowest_isomer_listed_kcal_per_mol": 0.0}
{"isomer": "COc1ccc([C@H]2C=CCC[C@H]2C(F)F)cc1", "delta_h_relative_to_the_lowest_isomer_listed_kcal_per_mol": 0.6}

## C11H16N2O2

{"isomer": "C=CN1CCC[C@]2(C(C)=O)[C@H](C(N)=O)[C@H]12", "delta_h_relative_to_the_lowest_isomer_listed_kcal_per_mol": 0.0}
{"isomer": "C=CN1CCC[C@]2(C(C)=O)[C@H]1[C@H]2C(N)=O", "delta_h_relative_to_the_lowest_isomer_listed_kcal_per_mol": 0.4}